## Conformers, calculated (gas phase, atoms numbered as in the SMILES, hydrogens last, machine-learned potential, ±0.4 kJ/mol)

### O=C(O)C/N=C/C=C/CCl

{"conformer": "1", "shape": "O1-C2-O3-H11 -179°; O1-C2-C4-N5 167°; C2-C4-N5-C6 -142°; N5-C6-C7-C8 -180°; C7-C8-C9-Cl10 119°; hydrogen bond O3-H···N5 1.97 Å", "energy_above_the_lowest_kj_per_mol": 0.00}
{"conformer": "2", "shape": "O1-C2-O3-H11 -178°; O1-C2-C4-N5 167°; C2-C4-N5-C6 -143°; N5-C6-C7-C8 179°; C7-C8-C9-Cl10 -120°; hydrogen bond O3-H···N5 1.97 Å", "energy_above_the_lowest_kj_per_mol": 0.26}
{"conformer": "3", "shape": "O1-C2-O3-H11 180°; O1-C2-C4-N5 180°; C2-C4-N5-C6 -179°; N5-C6-C7-C8 180°; C7-C8-C9-Cl10 0°; hydrogen bond O3-H···N5 1.93 Å", "energy_above_the_lowest_kj_per_mol": 3.64}
{"conformer": "4", "shape": "O1-C2-O3-H11 -1°; O1-C2-C4-N5 -30°; C2-C4-N5-C6 84°; N5-C6-C7-C8 177°; C7-C8-C9-Cl10 -121°", "energy_above_the_lowest_kj_per_mol": 5.41}
{"conformer": "5", "shape": "O1-C2-O3-H11 1°; O1-C2-C4-N5 29°; C2-C4-N5-C6 -85°; N5-C6-C7-C8 -179°; C7-C8-C9-Cl10 -120°", "energy_above_the_lowest_kj_per_mol": 6.33}

### O=C(O)C/N=C/C=C\CCl

{"conformer": "1", "shape": "O1-C2-O3-H11 179°; O1-C2-C4-N5 -167°; C2-C4-N5-C6 142°; N5-C6-C7-C8 178°; C7-C8-C9-Cl10 115°; hydrogen bond O3-H···N5 1.97 Å", "energy_above_the_lowest_kj_per_mol": 0.00}
{"conformer": "2", "shape": "O1-C2-O3-H11 178°; O1-C2-C4-N5 -167°; C2-C4-N5-C6 142°; N5-C6-C7-C8 -178°; C7-C8-C9-Cl10 -113°; hydrogen bond O3-H···N5 1.97 Å", "energy_above_the_lowest_kj_per_mol": 0.40}
{"conformer": "3", "shape": "O1-C2-O3-H11 1°; O1-C2-C4-N5 27°; C2-C4-N5-C6 -77°; N5-C6-C7-C8 -179°; C7-C8-C9-Cl10 119°", "energy_above_the_lowest_kj_per_mol": 6.54}
{"conformer": "4", "shape": "O1-C2-O3-H11 -1°; O1-C2-C4-N5 137°; C2-C4-N5-C6 118°; N5-C6-C7-C8 -179°; C7-C8-C9-Cl10 -115°", "energy_above_the_lowest_kj_per_mol": 6.93}